Conformers, computed (gas phase, atoms numbered as in the SMILES, hydrogens last, ±0.4 kJ/mol):

COc1[nH]nc(F)c1NCc1ccc2cn[nH]c2c1

conformer: shape | ΔE (kJ/mol)
- 1: C1-O2-C3-N4 136°; C6-C8-N9-C10 96°; C8-N9-C10-C11 -62°; N9-C10-C11-C12 87° | 0.00
- 2: C1-O2-C3-N4 -137°; C6-C8-N9-C10 -99°; C8-N9-C10-C11 58°; N9-C10-C11-C12 -89° | 0.13
- 3: C1-O2-C3-N4 144°; C6-C8-N9-C10 75°; C8-N9-C10-C11 -177°; N9-C10-C11-C12 -66° | 0.36
- 4: C1-O2-C3-N4 -99°; C6-C8-N9-C10 -47°; C8-N9-C10-C11 -59°; N9-C10-C11-C12 -81° | 5.19
- 5: C1-O2-C3-N4 -95°; C6-C8-N9-C10 -52°; C8-N9-C10-C11 -61°; N9-C10-C11-C12 91° | 8.85

COc1[nH]nc2c1CC2

- 1: C1-O2-C3-N4 180° | 0.00
- 2: C1-O2-C3-N4 0° | 13.20

COc1[nH]nc2cc(C#C[C@H]3CN3)c(CN)cc12

- 1: C1-O2-C3-N4 180°; C8-C14-C15-N16 -69°; C14-C15-N16-H30 -62° | 0.00
- 2: C1-O2-C3-N4 -1°; C8-C14-C15-N16 -69°; C14-C15-N16-H30 -65° | 5.97
- 3: C1-O2-C3-N4 -178°; C8-C14-C15-N16 -70°; C14-C15-N16-H30 68° | 6.88
- 4: C1-O2-C3-N4 -179°; C8-C14-C15-N16 -179°; C14-C15-N16-H30 -60° | 7.13
- 5: C1-O2-C3-N4 -179°; C8-C14-C15-N16 -71°; C14-C15-N16-H30 -172° | 7.30

COc1[nH]ncc1[C@H](C(N)=O)[C@]12CCN[C@H]1CCO2

- 1: C1-O2-C3-N4 -105°; C6-C7-C8-C9 84°; C7-C8-C9-N10 -77°; C8-C9-N10-H26 -3°; C7-C8-C12-C13 -63°; hydrogen bond N10-H···O19 2.08 Å | 0.00
- 2: C1-O2-C3-N4 -105°; C6-C7-C8-C9 83°; C7-C8-C9-N10 -79°; C8-C9-N10-H26 172°; C7-C8-C12-C13 -64°; hydrogen bond N10-H···O19 2.10 Å | 6.52
- 3: C1-O2-C3-N4 -113°; C6-C7-C8-C9 88°; C7-C8-C9-N10 -59°; C8-C9-N10-H26 179°; C7-C8-C12-C13 -57°; hydrogen bond N10-H···O19 2.29 Å | 7.69
- 4: C1-O2-C3-N4 72°; C6-C7-C8-C9 -128°; C7-C8-C9-N10 -169°; C8-C9-N10-H26 -178°; C7-C8-C12-C13 69°; hydrogen bond N10-H···O19 1.90 Å | 11.69
- 5: C1-O2-C3-N4 10°; C6-C7-C8-C9 41°; C7-C8-C9-N10 103°; C8-C9-N10-H26 -171°; C7-C8-C12-C13 175° | 15.56

COc1[nH]ncc1C[C@H]1CC[C@H]2CCCCC[C@H]21

- 1: C1-O2-C3-N4 -145°; C6-C7-C8-C9 -104°; C7-C8-C9-C10 62° | 0.00
- 2: C1-O2-C3-N4 4°; C6-C7-C8-C9 79°; C7-C8-C9-C10 60° | 2.59
- 3: C1-O2-C3-N4 12°; C6-C7-C8-C9 -66°; C7-C8-C9-C10 -176° | 2.96
- 4: C1-O2-C3-N4 -1°; C6-C7-C8-C9 -99°; C7-C8-C9-C10 68° | 7.81
- 5: C1-O2-C3-N4 -143°; C6-C7-C8-C9 -108°; C7-C8-C9-C10 60° | 8.79

COc1[nH]ncc1C[C@H]1CC[C@@H]2CCCCC[C@H]21

- 1: C1-O2-C3-N4 -144°; C6-C7-C8-C9 -106°; C7-C8-C9-C10 63° | 0.00
- 2: C1-O2-C3-N4 -147°; C6-C7-C8-C9 -105°; C7-C8-C9-C10 59° | 2.79
- 3: C1-O2-C3-N4 -117°; C6-C7-C8-C9 -32°; C7-C8-C9-C10 172° | 2.95
- 4: C1-O2-C3-N4 -2°; C6-C7-C8-C9 -105°; C7-C8-C9-C10 63° | 4.03
- 5: C1-O2-C3-N4 -148°; C6-C7-C8-C9 -55°; C7-C8-C9-C10 170° | 4.87